Distorted molecules: calculated positions (Å) and forces (eV/Å, ±0.009); atoms in the order of the SMILES, hydrogens last

# C=C[C@@H](CO)OC(=O)CNC(C)=O

Energy above the relaxed shape: 4.34 eV

| atom | x (Å) | y (Å) | z (Å) | Fx (eV/Å) | Fy (eV/Å) | Fz (eV/Å) |
| --- | --- | --- | --- | --- | --- | --- |
| C1 | 2.12 | -0.02 | 3.33 | -4.20 | -1.41 | -3.48 |
| C2 | 0.97 | -0.31 | 2.42 | 10.58 | 2.16 | 0.71 |
| C3 | 1.22 | -0.48 | 0.95 | 1.51 | 1.45 | 1.49 |
| C4 | 0.98 | -1.86 | 0.55 | -5.28 | 0.05 | -4.90 |
| O5 | 1.24 | -2.10 | -0.91 | -0.82 | 1.11 | 1.63 |
| O6 | 0.21 | 0.41 | 0.22 | 4.05 | -1.27 | 1.73 |
| C7 | 0.91 | 1.32 | -0.48 | 4.38 | -0.69 | -1.02 |
| O8 | 2.20 | 1.49 | -0.60 | -6.27 | -0.58 | 1.09 |
| C9 | -0.09 | 1.89 | -1.38 | 2.48 | 4.75 | -4.45 |
| N10 | -1.43 | 1.60 | -1.36 | -1.77 | -5.93 | -1.53 |
| C11 | -1.75 | 0.21 | -1.64 | 5.35 | 0.64 | -2.93 |
| C12 | -3.03 | -0.29 | -1.49 | -5.45 | 5.32 | 0.67 |
| O13 | -0.96 | -0.56 | -2.21 | -0.10 | 1.79 | 1.15 |
| H14 | 1.97 | -0.13 | 4.38 | -0.22 | 0.22 | 0.53 |
| H15 | 3.15 | 0.14 | 3.00 | -0.55 | -0.05 | -0.31 |
| H16 | 0.08 | -0.48 | 2.71 | -5.88 | -1.03 | 2.54 |
| H17 | 2.33 | -0.25 | 0.78 | -1.94 | 0.35 | -0.46 |
| H18 | 1.41 | -2.63 | 1.01 | 2.35 | -2.19 | 2.08 |
| H19 | -0.17 | -2.08 | 0.71 | 1.79 | 0.45 | -0.24 |
| H20 | 0.59 | -1.54 | -1.39 | 0.62 | -0.59 | 0.36 |
| H21 | 0.39 | 1.71 | -2.51 | -1.38 | 0.26 | 2.84 |
| H22 | -0.08 | 3.02 | -1.33 | 0.69 | -0.90 | 0.06 |
| H23 | -2.11 | 1.92 | -0.74 | -0.54 | 1.43 | 1.44 |
| H24 | -3.09 | -1.00 | -0.77 | -0.16 | -2.64 | 2.08 |
| H25 | -3.64 | 0.67 | -1.02 | 0.58 | -2.49 | -1.04 |
| H26 | -3.53 | -0.54 | -2.42 | 0.19 | -0.22 | -0.02 |

# CS(=O)(=O)c1cccnc1OO

Energy above the relaxed shape: 2.00 eV

| atom | x (Å) | y (Å) | z (Å) | Fx (eV/Å) | Fy (eV/Å) | Fz (eV/Å) |
| --- | --- | --- | --- | --- | --- | --- |
| C1 | -1.88 | 1.46 | -1.29 | 4.49 | -1.31 | 3.89 |
| S2 | -0.41 | 0.41 | -1.84 | -5.83 | -0.15 | -1.17 |
| O3 | 0.53 | 1.31 | -2.32 | 2.06 | 0.97 | -1.08 |
| O4 | -1.03 | -0.67 | -2.60 | 1.04 | 0.85 | -0.13 |
| C5 | 0.10 | -0.35 | -0.45 | 2.41 | 6.07 | 4.92 |
| C6 | 0.24 | -1.61 | -0.24 | -3.75 | -6.32 | -5.13 |
| C7 | 0.65 | -2.31 | 0.81 | 2.85 | 4.58 | 4.10 |
| C8 | 1.21 | -1.45 | 1.81 | -1.10 | -1.44 | 0.50 |
| N9 | 1.14 | -0.10 | 1.81 | -0.49 | -0.99 | -1.32 |
| C10 | 0.60 | 0.44 | 0.70 | 0.73 | -0.68 | -0.71 |
| O11 | 0.67 | 1.76 | 0.60 | -0.08 | 1.12 | 0.57 |
| O12 | 1.23 | 2.41 | 1.83 | -0.83 | 0.46 | -1.88 |
| H13 | -2.26 | 1.86 | -2.11 | -1.39 | 2.08 | -3.86 |
| H14 | -2.57 | 0.80 | -0.89 | -1.05 | -1.03 | 0.91 |
| H15 | -1.48 | 2.21 | -0.53 | -0.65 | -0.77 | -1.05 |
| H16 | -0.29 | -2.19 | -1.07 | 1.09 | 0.41 | 0.80 |
| H17 | 0.73 | -3.31 | 0.92 | -0.01 | -3.14 | 0.00 |
| H18 | 1.59 | -1.91 | 2.74 | 0.04 | 0.46 | -0.49 |
| H19 | 1.35 | 1.60 | 2.32 | 0.48 | -1.16 | 1.15 |

# C/N=C(\CB(O)O)C(F)F

Energy above the relaxed shape: 9.33 eV

| atom | x (Å) | y (Å) | z (Å) | Fx (eV/Å) | Fy (eV/Å) | Fz (eV/Å) |
| --- | --- | --- | --- | --- | --- | --- |
| C1 | 2.17 | -0.82 | -0.06 | -6.73 | -3.75 | -2.58 |
| N2 | 1.12 | -0.37 | -1.07 | 20.47 | -13.79 | -5.38 |
| C3 | 0.24 | 0.17 | -0.82 | -22.29 | 13.70 | 4.52 |
| C4 | -0.24 | 0.88 | 0.42 | 8.31 | -11.70 | 5.52 |
| B5 | -1.02 | -0.25 | 1.52 | 2.59 | 5.24 | -2.11 |
| O6 | -0.29 | -0.20 | 2.73 | -5.49 | -4.91 | -0.16 |
| O7 | -2.25 | -0.65 | 1.08 | 2.75 | -5.72 | 13.91 |
| C8 | -0.98 | 0.53 | -1.95 | 20.71 | 2.24 | -4.17 |
| F9 | -0.59 | 1.86 | -2.17 | -2.37 | 0.98 | 0.32 |
| F10 | -1.99 | 0.18 | -1.59 | -15.30 | -2.90 | 4.27 |
| H11 | 1.62 | -1.12 | 0.80 | -0.18 | -0.74 | 0.79 |
| H12 | 2.62 | -0.04 | 0.17 | 4.92 | 6.78 | 1.99 |
| H13 | 2.69 | -1.58 | -0.51 | 1.47 | -1.53 | -0.72 |
| H14 | -0.61 | 1.69 | 0.29 | -4.73 | 9.63 | -1.78 |
| H15 | 0.89 | 1.05 | 1.04 | -3.32 | 0.00 | -1.42 |
| H16 | -0.97 | -0.94 | 3.15 | 2.91 | 2.53 | -0.08 |
| H17 | -2.39 | -0.37 | 0.33 | -2.43 | 4.58 | -12.32 |
| H18 | -0.49 | 0.10 | -2.83 | -1.30 | -0.63 | -0.58 |

# O=C1C[C@@H](C(F)F)CO1

Energy above the relaxed shape: 0.94 eV

| atom | x (Å) | y (Å) | z (Å) | Fx (eV/Å) | Fy (eV/Å) | Fz (eV/Å) |
| --- | --- | --- | --- | --- | --- | --- |
| O1 | -0.94 | -0.40 | 2.75 | 0.12 | 0.23 | -1.80 |
| C2 | -0.49 | -0.45 | 1.62 | 1.37 | -0.92 | 5.35 |
| C3 | -1.16 | -0.37 | 0.37 | -1.33 | -0.87 | -3.08 |
| C4 | -0.03 | -0.19 | -0.63 | 0.01 | 1.85 | -2.53 |
| C5 | 0.34 | 1.31 | -0.81 | -2.91 | -2.04 | -5.45 |
| F6 | -0.80 | 1.94 | -1.45 | 1.39 | -1.00 | 0.86 |
| F7 | 1.35 | 1.46 | -1.73 | -0.45 | -0.21 | 1.22 |
| C8 | 1.11 | -0.87 | 0.01 | 1.88 | 2.20 | 2.81 |
| O9 | 0.86 | -0.67 | 1.48 | -0.67 | -0.09 | -1.87 |
| H10 | -1.74 | -1.30 | 0.12 | 0.63 | 0.74 | 0.53 |
| H11 | -1.85 | 0.44 | 0.35 | -0.58 | 0.59 | 0.02 |
| H12 | -0.20 | -0.54 | -1.69 | -0.08 | 0.10 | 1.17 |
| H13 | 0.43 | 1.84 | 0.01 | 1.27 | 2.33 | 3.66 |
| H14 | 2.12 | -0.42 | -0.12 | -0.70 | -0.25 | -0.41 |
| H15 | 1.15 | -1.88 | -0.15 | 0.06 | -2.65 | -0.49 |

# C=C[C@@H](N/C=C\S)OC(F)(F)F

Energy above the relaxed shape: 1.52 eV

| atom | x (Å) | y (Å) | z (Å) | Fx (eV/Å) | Fy (eV/Å) | Fz (eV/Å) |
| --- | --- | --- | --- | --- | --- | --- |
| C1 | -1.16 | -2.51 | -0.83 | 0.52 | 2.81 | 0.17 |
| C2 | -0.53 | -1.38 | -1.32 | 0.60 | -2.81 | 2.82 |
| C3 | 0.53 | -0.54 | -0.55 | -2.27 | -4.16 | -0.01 |
| N4 | 0.27 | 0.74 | -0.84 | 1.75 | 6.94 | 2.25 |
| C5 | -0.89 | 1.34 | -0.34 | -4.12 | -4.72 | -1.96 |
| C6 | -1.26 | 2.55 | -0.03 | 2.76 | 1.65 | 0.28 |
| S7 | 0.03 | 3.83 | 0.02 | -0.37 | -0.29 | -0.61 |
| O8 | 0.40 | -0.96 | 0.85 | 0.18 | -0.14 | 0.51 |
| C9 | 1.54 | -0.99 | 1.57 | 1.07 | 0.01 | -5.66 |
| F10 | 2.45 | -1.92 | 1.02 | -0.89 | 1.34 | 0.41 |
| F11 | 2.12 | 0.20 | 1.52 | 0.78 | 0.37 | 0.07 |
| F12 | 1.36 | -1.33 | 2.73 | -1.11 | -1.21 | 4.60 |
| H13 | -1.19 | -2.78 | 0.24 | 0.40 | 0.05 | -0.76 |
| H14 | -1.89 | -2.94 | -1.48 | -0.25 | -0.63 | -0.31 |
| H15 | -0.62 | -1.16 | -2.33 | -0.18 | 0.55 | -1.43 |
| H16 | 1.50 | -0.80 | -0.87 | 1.10 | -0.34 | -0.37 |
| H17 | 1.01 | 1.40 | -0.42 | -0.68 | -1.32 | -1.39 |
| H18 | -1.81 | 0.56 | -0.48 | 1.99 | 1.83 | 0.59 |
| H19 | -2.24 | 2.87 | 0.13 | -1.22 | 0.06 | 0.29 |
| H20 | 0.12 | 3.98 | 1.33 | -0.08 | 0.00 | 0.51 |

# CC(=O)C[C@@H](B(O)O)C(=O)O

Energy above the relaxed shape: 0.35 eV

| atom | x (Å) | y (Å) | z (Å) | Fx (eV/Å) | Fy (eV/Å) | Fz (eV/Å) |
| --- | --- | --- | --- | --- | --- | --- |
| C1 | -2.90 | -0.07 | -0.64 | -1.09 | 1.21 | -0.14 |
| C2 | -1.61 | 0.51 | -0.14 | -1.50 | -1.07 | -1.58 |
| O3 | -1.58 | 1.59 | 0.34 | 0.52 | 1.70 | 1.11 |
| C4 | -0.44 | -0.35 | -0.40 | 2.11 | -0.93 | 0.31 |
| C5 | 0.91 | 0.32 | 0.04 | 0.03 | -1.73 | 1.04 |
| B6 | 1.05 | 0.33 | 1.66 | 1.91 | -1.62 | 0.18 |
| O7 | 1.95 | -0.56 | 2.31 | -1.94 | 1.93 | -0.26 |
| O8 | 0.33 | 1.17 | 2.42 | -0.56 | 0.32 | -0.45 |
| C9 | 2.04 | -0.41 | -0.68 | -1.66 | 1.06 | -0.40 |
| O10 | 2.66 | -1.34 | -0.26 | 1.14 | -1.48 | 1.06 |
| O11 | 2.21 | 0.01 | -1.94 | 0.47 | 0.16 | -0.59 |
| H12 | -3.76 | 0.59 | -0.38 | 0.65 | -0.23 | -0.03 |
| H13 | -3.09 | -1.01 | -0.19 | -0.07 | -1.05 | 0.27 |
| H14 | -2.92 | -0.17 | -1.73 | 0.29 | -0.14 | 0.05 |
| H15 | -0.59 | -1.32 | 0.11 | 0.08 | 0.43 | -0.16 |
| H16 | -0.33 | -0.60 | -1.46 | -0.56 | 0.17 | 0.05 |
| H17 | 0.89 | 1.29 | -0.34 | -0.04 | 1.56 | -0.55 |
| H18 | 2.39 | -1.10 | 1.66 | 0.40 | -0.47 | -0.60 |
| H19 | -0.28 | 1.65 | 1.83 | 0.29 | -0.15 | 0.51 |
| H20 | 2.94 | -0.54 | -2.31 | -0.48 | 0.32 | 0.19 |